# Deprotonation enthalpy by substituent, calculated (isolated molecules, 298.15 K, machine-learned potential, ±0.5 kcal/mol)

substituent: molecule, product, deprotonation enthalpy (kcal/mol)
mercapto: CC(=O)CC(=O)C(=O)CS, CC(=O)CC(=O)C(=O)[CH-]S, 335.6
chloromethyl: CC(=O)CC(=O)C(=O)CCCl, CC(=O)CC(=O)C(=O)[CH-]CCl, 336.5
chloro: CC(=O)CC(=O)C(=O)CCl, CC(=O)CC(=O)C(=O)[CH-]Cl, 337.3
phenoxy: CC(=O)CC(=O)C(=O)COc1ccccc1, CC(=O)CC(=O)C(=O)[CH-]Oc1ccccc1, 339.7
H: CC(=O)CC(=O)C(C)=O, [CH2-]C(=O)C(=O)CC(C)=O, 348.7